## Computed conformers of CC[C@@H]1C[C@@H](C(N)=O)CCC1=O (gas phase, atoms numbered as in the SMILES, hydrogens last, ±0.004 eV)

| conformer | shape | energy above the lowest (eV) |
| --- | --- | --- |
| 1 | C1-C2-C3-C4 -165°; C4-C5-C6-N7 -174°; C5-C6-N7-H22 13° | 0.000 |
| 2 | C1-C2-C3-C4 -63°; C4-C5-C6-N7 -172°; C5-C6-N7-H22 174° | 0.014 |
| 3 | C1-C2-C3-C4 54°; C4-C5-C6-N7 -57°; C5-C6-N7-H22 -173° | 0.024 |
| 4 | C1-C2-C3-C4 -178°; C4-C5-C6-N7 64°; C5-C6-N7-H22 180° | 0.093 |
| 5 | C1-C2-C3-C4 -63°; C4-C5-C6-N7 63°; C5-C6-N7-H22 0° | 0.113 |